## Geometry (computed, isolated molecules, Å, at the energy minimum)

### CN(C)CC(=O)N(C)Cc1ccncc1, C11H17N3O

Rotational constants (GHz): 0.969, 0.366, 0.315

32
CN(C)CC(=O)N(C)Cc1ccncc1 C11H17N3O
H -4.029 -0.230 0.653
H 1.410 -0.302 -3.078
C -2.739 -1.928 -0.850
H -0.548 -0.624 1.297
C 1.206 1.453 0.120
H 3.639 0.906 2.402
C 1.152 2.834 0.295
C 2.920 1.441 1.794
H -3.659 -1.544 -1.286
H -3.312 -1.442 1.732
H -2.678 0.217 1.702
O 0.560 -2.793 -0.644
H -0.750 0.806 -0.486
C 1.992 3.433 1.222
H 0.276 1.346 -1.794
H 2.216 -0.326 0.799
C 2.118 0.747 0.893
N -2.163 -0.913 0.020
C -3.093 -0.579 1.085
N 0.618 -0.589 -1.169
C 1.676 -0.791 -2.141
N 2.873 2.762 1.971
H 2.618 -0.371 -1.782
C -0.910 -1.380 0.595
H 1.963 4.505 1.371
H -1.033 -2.322 1.144
H 0.465 3.438 -0.282
C 0.155 -1.655 -0.459
H 1.798 -1.856 -2.300
H -2.966 -2.857 -0.307
C 0.272 0.780 -0.860
H -2.046 -2.168 -1.655

### CN(C)CN(C)C(=O)CBr, C6H13BrN2O

Rotational constants (GHz): 1.225, 0.600, 0.458

23
CN(C)CN(C)C(=O)CBr C6H13BrN2O
H -0.154 1.364 0.868
H 2.313 -0.877 -1.580
C 0.179 0.343 0.680
C -1.937 1.093 -1.059
Br -2.546 2.537 0.099
C -2.012 -0.221 -0.312
C -1.023 -1.751 1.282
H -1.258 -1.523 2.323
H 2.746 1.424 -1.124
H -1.804 -2.383 0.875
N -0.954 -0.536 0.488
H -0.068 -2.272 1.242
H 0.885 -1.663 -0.906
O -2.980 -0.949 -0.451
C 2.103 1.372 -0.248
C 1.667 -0.933 -0.707
H 0.697 -0.007 1.585
H 2.268 -1.280 0.149
H -0.935 1.345 -1.384
H 1.643 2.347 -0.098
H -2.637 1.054 -1.883
H 2.732 1.145 0.627
N 1.073 0.370 -0.465

### CN(C)CN(C)C(=O)CC(F)F, C7H14F2N2O

Rotational constants (GHz): 2.236, 0.389, 0.374

26
CN(C)CN(C)C(=O)CC(F)F C7H14F2N2O
H -3.866 -0.416 -0.473
H 1.868 -1.224 -0.353
C 3.126 0.748 -1.213
F -3.551 -2.318 0.006
H 3.660 1.692 -1.123
C -1.209 -0.463 -0.049
H -2.020 -1.387 1.750
H 0.112 1.972 -0.481
H 0.841 1.799 -2.084
C 1.058 1.926 -1.015
H 3.745 -0.040 -0.785
C 0.469 -0.608 1.776
F -4.578 -0.914 1.327
N 1.869 0.837 -0.490
O -1.517 -0.296 -1.219
H 2.983 0.537 -2.283
C 1.158 -0.425 -0.579
N 0.078 -0.490 0.382
H 1.430 -0.111 1.887
H 0.563 -1.651 2.083
H 0.725 -0.598 -1.569
C -3.594 -1.016 0.390
H -2.416 0.317 1.541
H -0.238 -0.107 2.429
H 1.585 2.867 -0.870
C -2.281 -0.629 1.015

### CN(C)CN(C)C(=O)CC1CC1, C9H18N2O

Rotational constants (GHz): 1.625, 0.537, 0.506

30
CN(C)CN(C)C(=O)CC1CC1 C9H18N2O
H -0.875 2.891 3.375
N 1.497 -0.948 -1.505
H -1.966 -0.620 2.115
H 0.695 -2.687 1.034
H -2.505 2.543 2.642
H 0.705 0.735 -2.541
H -0.160 -1.537 2.058
C 1.332 0.488 -1.673
H 1.551 -1.367 -3.593
C -0.883 1.233 1.894
C -1.839 0.178 1.383
H 3.114 -1.060 -2.814
H 2.280 -2.591 -2.532
H 2.311 0.946 -1.802
H 0.864 0.917 -0.788
C 0.213 -1.597 -1.285
H -2.814 0.628 1.207
C 2.138 -1.521 -2.675
H 0.385 -2.675 -1.291
H 0.119 3.039 1.067
H 1.343 -1.060 1.242
N -0.349 -1.227 -0.007
C 0.423 -1.638 1.150
H -1.513 2.674 0.342
C -1.431 2.464 2.555
C -0.837 2.552 1.176
H -0.523 -1.342 -2.054
O -1.941 0.057 -0.987
H 0.061 0.869 2.277
C -1.394 -0.345 0.030